Conformers, computed (gas phase, atoms numbered as in the SMILES, hydrogens last, machine-learned potential, ±0.4 kJ/mol):

C[C@H](CN(C)C)S(C)(=O)=O:

| conformer | shape | ΔE (kJ/mol) |
| --- | --- | --- |
| 1 | C1-C2-C3-N4 172°; C2-C3-N4-C5 -77°; C1-C2-S7-C8 -163° | 0.0 |
| 2 | C1-C2-C3-N4 60°; C2-C3-N4-C5 -166°; C1-C2-S7-C8 -59° | 5.6 |
| 3 | C1-C2-C3-N4 -59°; C2-C3-N4-C5 -131°; C1-C2-S7-C8 49° | 5.8 |
| 4 | C1-C2-C3-N4 61°; C2-C3-N4-C5 72°; C1-C2-S7-C8 -170° | 6.3 |
| 5 | C1-C2-C3-N4 53°; C2-C3-N4-C5 68°; C1-C2-S7-C8 57° | 6.8 |

C#C[C@H](C=C)C[C@H](C=C)OC(C)=O:

| conformer | shape | ΔE (kJ/mol) |
| --- | --- | --- |
| 1 | C2-C3-C4-C5 127°; C2-C3-C6-C7 -174°; C3-C6-C7-C8 -180°; C6-C7-C8-C9 127°; C6-C7-O10-C11 -153° | 0.0 |
| 2 | C2-C3-C4-C5 -11°; C2-C3-C6-C7 -171°; C3-C6-C7-C8 -174°; C6-C7-C8-C9 -119°; C6-C7-O10-C11 -110° | 2.1 |
| 3 | C2-C3-C4-C5 124°; C2-C3-C6-C7 -58°; C3-C6-C7-C8 -64°; C6-C7-C8-C9 111°; C6-C7-O10-C11 -85° | 2.4 |
| 4 | C2-C3-C4-C5 1°; C2-C3-C6-C7 62°; C3-C6-C7-C8 -165°; C6-C7-C8-C9 -117°; C6-C7-O10-C11 -133° | 2.6 |
| 5 | C2-C3-C4-C5 -126°; C2-C3-C6-C7 -58°; C3-C6-C7-C8 -63°; C6-C7-C8-C9 113°; C6-C7-O10-C11 -85° | 5.1 |

C#C[C@H](C=C)C[C@@H](C=C)OC(C)=O:

| conformer | shape | ΔE (kJ/mol) |
| --- | --- | --- |
| 1 | C2-C3-C4-C5 -4°; C2-C3-C6-C7 -61°; C3-C6-C7-C8 175°; C6-C7-C8-C9 114°; C6-C7-O10-C11 150° | 0.0 |
| 2 | C2-C3-C4-C5 121°; C2-C3-C6-C7 -175°; C3-C6-C7-C8 64°; C6-C7-C8-C9 -128°; C6-C7-O10-C11 154° | 2.7 |
| 3 | C2-C3-C4-C5 125°; C2-C3-C6-C7 -57°; C3-C6-C7-C8 -178°; C6-C7-C8-C9 -5°; C6-C7-O10-C11 155° | 3.4 |
| 4 | C2-C3-C4-C5 -4°; C2-C3-C6-C7 -60°; C3-C6-C7-C8 -178°; C6-C7-C8-C9 -121°; C6-C7-O10-C11 -64° | 6.4 |
| 5 | C2-C3-C4-C5 114°; C2-C3-C6-C7 -172°; C3-C6-C7-C8 168°; C6-C7-C8-C9 -4°; C6-C7-O10-C11 129° | 9.2 |

CC#C/N=C/C=C\CCO:

| conformer | shape | ΔE (kJ/mol) |
| --- | --- | --- |
| 1 | N4-C5-C6-C7 -179°; C6-C7-C8-C9 -99°; C7-C8-C9-O10 65°; C8-C9-O10-H21 -60° | 0.0 |
| 2 | N4-C5-C6-C7 28°; C6-C7-C8-C9 -98°; C7-C8-C9-O10 59°; C8-C9-O10-H21 30°; hydrogen bond O10-H···N4 2.01 Å | 1.4 |
| 3 | N4-C5-C6-C7 -179°; C6-C7-C8-C9 121°; C7-C8-C9-O10 62°; C8-C9-O10-H21 -175° | 4.7 |
| 4 | N4-C5-C6-C7 -178°; C6-C7-C8-C9 -94°; C7-C8-C9-O10 69°; C8-C9-O10-H21 -173° | 5.3 |
| 5 | N4-C5-C6-C7 179°; C6-C7-C8-C9 -107°; C7-C8-C9-O10 -176°; C8-C9-O10-H21 -178° | 5.4 |

CC#C/N=C\C=C/CCO:

| conformer | shape | ΔE (kJ/mol) |
| --- | --- | --- |
| 1 | N4-C5-C6-C7 -178°; C6-C7-C8-C9 -99°; C7-C8-C9-O10 65°; C8-C9-O10-H21 -62° | 0.0 |
| 2 | N4-C5-C6-C7 179°; C6-C7-C8-C9 -119°; C7-C8-C9-O10 -62°; C8-C9-O10-H21 176° | 3.9 |
| 3 | N4-C5-C6-C7 -179°; C6-C7-C8-C9 -107°; C7-C8-C9-O10 -175°; C8-C9-O10-H21 -178° | 5.0 |
| 4 | N4-C5-C6-C7 -175°; C6-C7-C8-C9 -96°; C7-C8-C9-O10 69°; C8-C9-O10-H21 -174° | 5.0 |
| 5 | N4-C5-C6-C7 179°; C6-C7-C8-C9 110°; C7-C8-C9-O10 173°; C8-C9-O10-H21 67° | 5.8 |

C=CC[C@H](CC(N)=O)OC(C)=O:

| conformer | shape | ΔE (kJ/mol) |
| --- | --- | --- |
| 1 | C1-C2-C3-C4 -121°; C2-C3-C4-C5 -63°; C3-C4-C5-C6 100°; C4-C5-C6-N7 68°; C5-C6-N7-H21 -4°; hydrogen bond N7-H···O12 2.12 Å | 0.0 |
| 2 | C1-C2-C3-C4 -116°; C2-C3-C4-C5 -178°; C3-C4-C5-C6 178°; C4-C5-C6-N7 -24°; C5-C6-N7-H21 177°; hydrogen bond N7-H···O12 2.11 Å | 0.8 |
| 3 | C1-C2-C3-C4 -106°; C2-C3-C4-C5 -58°; C3-C4-C5-C6 -48°; C4-C5-C6-N7 -69°; C5-C6-N7-H21 17° | 3.5 |
| 4 | C1-C2-C3-C4 -117°; C2-C3-C4-C5 57°; C3-C4-C5-C6 66°; C4-C5-C6-N7 -167°; C5-C6-N7-H21 -10° | 4.9 |
| 5 | C1-C2-C3-C4 -122°; C2-C3-C4-C5 57°; C3-C4-C5-C6 64°; C4-C5-C6-N7 -128°; C5-C6-N7-H21 13° | 5.5 |